Conformers (calculated, isolated molecules, atoms numbered as in the SMILES, hydrogens last, machine-learned potential, ±0.1 kcal/mol):

C=C[C@H](CCl)S/C=C\[Si](C)(C)C:

| conformer | shape | relative energy (kcal/mol) |
| --- | --- | --- |
| 1 | C1-C2-C3-C4 9°; C2-C3-C4-Cl5 67°; C2-C3-S6-C7 61°; C3-S6-C7-C8 150°; C7-C8-Si9-C10 -64° | 0.00 |
| 2 | C1-C2-C3-C4 8°; C2-C3-C4-Cl5 70°; C2-C3-S6-C7 -161°; C3-S6-C7-C8 -145°; C7-C8-Si9-C10 -59° | 0.27 |
| 3 | C1-C2-C3-C4 5°; C2-C3-C4-Cl5 71°; C2-C3-S6-C7 -161°; C3-S6-C7-C8 -149°; C7-C8-Si9-C10 -60° | 0.29 |
| 4 | C1-C2-C3-C4 -125°; C2-C3-C4-Cl5 65°; C2-C3-S6-C7 -66°; C3-S6-C7-C8 -179°; C7-C8-Si9-C10 178° | 0.53 |
| 5 | C1-C2-C3-C4 -122°; C2-C3-C4-Cl5 -62°; C2-C3-S6-C7 -69°; C3-S6-C7-C8 -178°; C7-C8-Si9-C10 -61° | 1.04 |

CN(C)[C@H]1N[C@H]1C1CCC1:

| conformer | shape | relative energy (kcal/mol) |
| --- | --- | --- |
| 1 | C1-N2-C4-N5 76°; N5-C6-C7-C8 167° | 0.00 |
| 2 | C1-N2-C4-N5 78°; N5-C6-C7-C8 -76° | 0.40 |
| 3 | C1-N2-C4-N5 -160°; N5-C6-C7-C8 174° | 0.90 |
| 4 | C1-N2-C4-N5 -156°; N5-C6-C7-C8 179° | 1.22 |
| 5 | C1-N2-C4-N5 -154°; N5-C6-C7-C8 31° | 1.67 |

N=C(CC(F)(F)F)[C@H]1CO1:

| conformer | shape | relative energy (kcal/mol) |
| --- | --- | --- |
| 1 | N1-C2-C3-C4 120°; C2-C3-C4-F5 -174°; N1-C2-C8-C9 -67°; hydrogen bond N1-H···O10 2.24 Å | 0.00 |
| 2 | N1-C2-C3-C4 -108°; C2-C3-C4-F5 177°; N1-C2-C8-C9 -68°; hydrogen bond N1-H···O10 2.24 Å | 0.81 |
| 3 | N1-C2-C3-C4 -69°; C2-C3-C4-F5 -178°; N1-C2-C8-C9 142° | 1.19 |
| 4 | N1-C2-C3-C4 111°; C2-C3-C4-F5 -59°; N1-C2-C8-C9 62° | 3.78 |

CS[C@H]1Cc2ccccc2CC[C@]1(Br)C[C@](O)(CO)P(C)C:

| conformer | shape | relative energy (kcal/mol) |
| --- | --- | --- |
| 1 | C1-S2-C3-C4 77°; C12-C13-C15-C16 -63°; C13-C15-C16-O17 69°; C15-C16-O17-H39 149°; C15-C16-C18-O19 82°; hydrogen bond O19-H···O17 2.13 Å | 0.00 |
| 2 | C1-S2-C3-C4 72°; C12-C13-C15-C16 -67°; C13-C15-C16-O17 6°; C15-C16-O17-H39 -101°; C15-C16-C18-O19 76°; hydrogen bond O17-H···O19 2.10 Å | 0.26 |
| 3 | C1-S2-C3-C4 79°; C12-C13-C15-C16 -81°; C13-C15-C16-O17 -65°; C15-C16-O17-H39 -42°; C15-C16-C18-O19 55° | 0.77 |
| 4 | C1-S2-C3-C4 -47°; C12-C13-C15-C16 44°; C13-C15-C16-O17 29°; C15-C16-O17-H39 55°; C15-C16-C18-O19 -58° | 4.12 |
| 5 | C1-S2-C3-C4 -47°; C12-C13-C15-C16 45°; C13-C15-C16-O17 168°; C15-C16-O17-H39 46°; C15-C16-C18-O19 -85° | 5.07 |

CS[C@H]1Cc2ccccc2CC[C@@]1(Br)C[C@](O)(CO)P(C)C:

| conformer | shape | relative energy (kcal/mol) |
| --- | --- | --- |
| 1 | C1-S2-C3-C4 66°; C12-C13-C15-C16 171°; C13-C15-C16-O17 -64°; C15-C16-O17-H39 -9°; C15-C16-C18-O19 60° | 0.00 |
| 2 | C1-S2-C3-C4 78°; C12-C13-C15-C16 -40°; C13-C15-C16-O17 59°; C15-C16-O17-H39 83°; C15-C16-C18-O19 -61° | 1.72 |
| 3 | C1-S2-C3-C4 109°; C12-C13-C15-C16 -42°; C13-C15-C16-O17 68°; C15-C16-O17-H39 179°; C15-C16-C18-O19 -177° | 2.21 |
| 4 | C1-S2-C3-C4 90°; C12-C13-C15-C16 -161°; C13-C15-C16-O17 -20°; C15-C16-O17-H39 61°; C15-C16-C18-O19 71°; hydrogen bond O19-H···O17 2.14 Å | 2.62 |
| 5 | C1-S2-C3-C4 63°; C12-C13-C15-C16 -40°; C13-C15-C16-O17 66°; C15-C16-O17-H39 50°; C15-C16-C18-O19 74° | 3.60 |

O=CN(CCCO)Cc1ccco1:

| conformer | shape | relative energy (kcal/mol) |
| --- | --- | --- |
| 1 | O1-C2-N3-C4 4°; C2-N3-C4-C5 -96°; N3-C4-C5-C6 62°; C4-C5-C6-O7 58°; C5-C6-O7-H21 -80°; hydrogen bond O7-H···O1 1.94 Å | 0.00 |
| 2 | O1-C2-N3-C4 -6°; C2-N3-C4-C5 98°; N3-C4-C5-C6 -80°; C4-C5-C6-O7 64°; C5-C6-O7-H21 -80°; hydrogen bond O7-H···O1 1.91 Å | 2.25 |
| 3 | O1-C2-N3-C4 3°; C2-N3-C4-C5 -81°; N3-C4-C5-C6 -55°; C4-C5-C6-O7 -55°; C5-C6-O7-H21 -67° | 3.40 |
| 4 | O1-C2-N3-C4 171°; C2-N3-C4-C5 -108°; N3-C4-C5-C6 63°; C4-C5-C6-O7 -162°; C5-C6-O7-H21 75° | 4.12 |
| 5 | O1-C2-N3-C4 -165°; C2-N3-C4-C5 -136°; N3-C4-C5-C6 59°; C4-C5-C6-O7 -75°; C5-C6-O7-H21 63° | 4.77 |